**Calculated bonds broken and formed (isolated molecules, 298.15 K, bond dissociation enthalpies in kJ/mol, machine-learned potential, ±2 kJ/mol)**

O=CN1C=CC=CC1 + ClCl (chlorine) → O=CN1C=CC=CC1Cl + Cl (hydrogen chloride)
Broken: C-H in O=CN1C=CC=CC1 290, Cl-Cl in ClCl (chlorine) 242
Formed: C-Cl in O=CN1C=CC=CC1Cl 239, H-Cl in Cl (hydrogen chloride) 431
ΔH = 532 - 670 = -138 kJ/mol

C=CCSC=COc1ccccc1 + N (ammonia) → NOc1ccccc1 + C=CCSC=C
Broken: O-C in C=CCSC=COc1ccccc1 332, N-H in N (ammonia) 449
Formed: O-N in NOc1ccccc1 149, C-H in C=CCSC=C 465
ΔH = 781 - 614 = 167 kJ/mol